Computed geometry and vibrations (gas phase, Å, at the energy minimum):

CCCC(=O)/C=C\CN, C7H13NO:

Vibrational wavenumbers, cm⁻¹: 38, 53, 94, 134, 166, 218, 226, 300, 315, 347, 381, 415, 505, 599, 678, 754, 791, 865, 870, 891, 919, 938, 1004, 1013, 1069, 1073, 1102, 1110, 1158, 1190, 1248, 1266, 1305, 1369, 1378, 1395, 1399, 1417, 1447, 1456, 1490, 1497, 1507, 1518, 1651, 1663, 1739, 3018, 3038, 3049, 3059, 3065, 3093, 3114, 3116, 3128, 3142, 3168, 3494, 3584
Zero-point energy: 509 kJ/mol
Entropy at 298.15 K (vibrations below 60 cm^-1 counted as 60): 422.5 J/(mol K)
Rotational constants (GHz): 3.337, 0.805, 0.732

22
CCCC(=O)/C=C\CN
C 0.0335 -0.1690 -2.4224
C -0.4890 0.1333 0.0033
H 1.9795 0.0618 -3.2491
C -0.8579 -0.1915 2.4983
O 0.3865 0.9429 0.2538
H -1.4268 -1.5502 0.9051
H -1.7673 -0.7634 -1.5290
H -2.3599 -0.0778 0.9352
C -1.3509 -0.4745 1.0894
H -1.6460 -0.4531 3.2054
N 1.4388 1.8956 -2.4315
H 0.2416 -2.0381 2.7649
H 0.9008 2.2374 -3.2173
H 0.7461 -0.7431 3.8471
H -0.6750 0.8782 2.5993
C 0.4112 -0.9627 2.8347
H 1.9351 0.1237 -1.4922
C 1.4145 0.4340 -2.3955
H 0.9935 2.2356 -1.5880
C -0.8024 -0.2936 -1.3798
H 1.2162 -0.6988 2.1515
H -0.3221 -0.5269 -3.3832

CCCC(=O)/C=C\CN(C)C, C9H17NO:

Vibrational wavenumbers, cm⁻¹: 18, 46, 52, 103, 122, 144, 182, 226, 260, 262, 283, 303, 346, 382, 395, 431, 448, 548, 573, 683, 709, 792, 865, 890, 904, 917, 968, 1030, 1050, 1068, 1069, 1076, 1083, 1102, 1123, 1159, 1183, 1208, 1236, 1249, 1303, 1306, 1311, 1367, 1377, 1396, 1416, 1443, 1447, 1457, 1466, 1477, 1490, 1492, 1504, 1506, 1507, 1518, 1518, 1672, 1743, 2938, 2946, 2978, 3018, 3037, 3048, 3056, 3059, 3077, 3079, 3092, 3112, 3124, 3126, 3129, 3150, 3173
Zero-point energy: 654 kJ/mol
Entropy at 298.15 K (vibrations below 60 cm^-1 counted as 60): 475.4 J/(mol K)
Rotational constants (GHz): 2.264, 0.434, 0.414

28
CCCC(=O)/C=C\CN(C)C
C 0.4850 -2.7013 -1.0133
H 1.2784 -2.8656 -0.2780
C -0.0080 1.7911 -0.3742
H -1.1663 4.1416 -0.5118
C -0.7909 3.8744 0.4745
H -1.5107 -3.3437 -1.4275
H 1.1906 3.5900 2.1646
H 0.9394 -2.9066 -1.9882
C 1.2830 -0.2959 -1.0449
H -0.7030 1.1668 0.2039
C 1.2096 1.0120 -0.7617
H -1.5028 -2.5406 0.9389
H 2.1194 1.6001 -0.8162
H -2.0210 -4.2214 0.8540
C -1.1805 -3.5495 0.6880
H -0.3836 -3.8353 1.3762
C 0.8897 2.6776 1.6531
H -0.4089 -4.6415 -0.9973
H -0.5023 4.7872 0.9930
H 0.1453 2.1567 2.2761
O -1.0207 -0.8402 -1.0038
H -1.6074 3.3991 1.0399
C -0.6984 -3.6182 -0.7548
C 0.1334 -1.2278 -1.0112
H -0.5425 2.0765 -1.2835
H 2.2457 -0.7257 -1.2931
H 1.7629 2.0342 1.5586
N 0.3645 3.0061 0.3389

CCCC(=O)/C=C/CNC(C)=O, C9H15NO2:

Vibrational wavenumbers, cm⁻¹: 23, 30, 46, 50, 67, 98, 102, 154, 166, 210, 249, 260, 323, 345, 383, 418, 462, 518, 571, 624, 631, 652, 748, 816, 846, 865, 903, 936, 992, 1013, 1029, 1058, 1068, 1087, 1113, 1128, 1145, 1213, 1250, 1256, 1282, 1312, 1331, 1332, 1345, 1391, 1408, 1414, 1421, 1465, 1471, 1480, 1495, 1498, 1509, 1516, 1548, 1694, 1736, 1748, 3024, 3034, 3058, 3059, 3060, 3068, 3091, 3114, 3118, 3123, 3140, 3153, 3161, 3174, 3660
Zero-point energy: 606 kJ/mol
Entropy at 298.15 K (vibrations below 60 cm^-1 counted as 60): 512.3 J/(mol K)
Rotational constants (GHz): 1.492, 0.339, 0.294

27
CCCC(=O)/C=C/CNC(C)=O
C 2.4460 2.6644 -0.4608
H 0.7598 -1.2249 -2.4828
H 0.0786 -0.6273 0.4575
H -4.4722 -1.5860 0.4828
H 2.0280 3.2555 -1.2755
H -2.7338 -1.9150 -0.8688
H -4.4031 -2.7791 1.7895
N -2.0939 -2.2195 -0.1590
H -4.0264 -1.0965 2.1319
C 2.4858 3.4827 0.8211
C 1.5455 0.5659 -1.5524
H -0.6562 -2.8922 -1.4985
H -0.2959 -3.1318 0.2185
O -1.6954 -2.3611 2.0570
H 2.9268 2.9113 1.6385
C -3.9408 -1.8809 1.3851
H 3.0744 4.3894 0.6924
H 0.6046 1.6425 0.0218
C 1.6239 1.3989 -0.2922
C -0.7030 -2.4341 -0.5122
O 2.1108 0.9024 -2.5759
H 1.4819 3.7774 1.1289
H 2.0370 0.7752 0.5060
C 0.0848 -1.1602 -0.4862
C -2.4795 -2.1643 1.1455
C 0.7572 -0.6888 -1.5402
H 3.4553 2.3960 -0.7722

CCCC(=O)/C=C\CS, C7H12OS:

Vibrational wavenumbers, cm⁻¹: 36, 48, 61, 129, 163, 197, 231, 299, 306, 317, 370, 394, 494, 582, 675, 681, 758, 786, 832, 885, 893, 917, 983, 1006, 1055, 1070, 1077, 1103, 1158, 1210, 1248, 1270, 1276, 1305, 1376, 1395, 1417, 1444, 1456, 1476, 1490, 1507, 1517, 1666, 1738, 2705, 3019, 3038, 3051, 3061, 3085, 3094, 3115, 3128, 3151, 3164, 3178
Zero-point energy: 461 kJ/mol
Entropy at 298.15 K (vibrations below 60 cm^-1 counted as 60): 434.1 J/(mol K)
Rotational constants (GHz): 2.960, 0.603, 0.557

21
CCCC(=O)/C=C\CS
H -3.2851 0.0496 0.3576
H -3.2609 1.2735 1.6238
C 1.0016 -0.6587 -1.2063
C 2.2610 -1.8170 0.6582
H -1.9502 0.1042 1.5130
S 3.7192 -0.8429 1.1509
H 1.4498 -1.5869 1.3395
C 0.2290 0.2620 -0.3412
H 2.4189 -2.1513 -1.5037
C -2.6364 0.7148 0.9289
H 0.8087 -0.5940 -2.2700
C -1.8723 1.6503 0.0017
H 3.0730 0.3285 1.1375
H -1.5525 0.1127 -1.4952
H -2.5749 2.2663 -0.5605
O 0.5689 0.5241 0.7993
H 2.5591 -2.8557 0.7853
C -0.9896 0.8953 -0.9781
H -1.2496 2.3242 0.5894
H -0.6136 1.5567 -1.7657
C 1.8960 -1.5557 -0.7646

CCCC(=O)/C=C/CS(C)(=O)=O, C8H14O3S:

Vibrational wavenumbers, cm⁻¹: 27, 46, 48, 73, 100, 118, 150, 192, 218, 232, 250, 261, 304, 332, 351, 409, 464, 503, 526, 569, 628, 698, 746, 777, 822, 852, 896, 922, 939, 971, 984, 1015, 1068, 1090, 1114, 1124, 1157, 1181, 1217, 1257, 1262, 1309, 1328, 1333, 1344, 1353, 1383, 1414, 1422, 1448, 1462, 1464, 1465, 1498, 1510, 1516, 1693, 1737, 3022, 3035, 3058, 3059, 3061, 3064, 3092, 3115, 3120, 3129, 3164, 3170, 3178, 3187
Zero-point energy: 562 kJ/mol
Entropy at 298.15 K (vibrations below 60 cm^-1 counted as 60): 502.4 J/(mol K)
Rotational constants (GHz): 1.665, 0.308, 0.283

26
CCCC(=O)/C=C/CS(C)(=O)=O
O 2.6294 -0.6905 -0.8824
C 0.9128 -1.5440 0.5428
H 1.6397 1.6247 -0.8255
O -2.9819 1.7111 0.2783
H 0.0693 3.3652 -0.1748
C 1.6025 -2.8942 0.4573
H -0.5989 0.5788 1.0070
C -1.9354 2.3009 -2.0248
H -2.9225 2.2925 -2.4809
C -0.0293 1.2912 0.4239
H 1.6881 -3.1861 -0.5892
C 1.6221 -0.4631 -0.2406
O -2.6370 4.1075 -0.2921
C -0.5662 2.6805 0.3845
H -0.1157 -1.6134 0.1752
H -0.7325 3.0863 1.3843
H 0.7745 -3.6859 2.2977
H 1.3571 -4.9204 1.1853
H -1.3058 3.0491 -2.4980
H 0.8326 -1.2190 1.5843
H -1.4878 1.3125 -2.0714
C 0.8520 -3.9579 1.2446
H -0.1604 -4.0879 0.8609
C 1.0705 0.9148 -0.2361
S -2.2004 2.7445 -0.3370
H 2.6233 -2.7973 0.8267

CCCC(=O)/C=C\C[N+](=O)[O-], C7H11NO3:

Vibrational wavenumbers, cm⁻¹: 16, 25, 71, 80, 83, 125, 179, 229, 249, 312, 330, 360, 475, 506, 557, 605, 688, 706, 762, 783, 889, 891, 923, 954, 968, 1023, 1065, 1076, 1088, 1112, 1163, 1235, 1238, 1255, 1312, 1329, 1331, 1405, 1412, 1422, 1441, 1451, 1458, 1498, 1510, 1516, 1616, 1671, 1745, 3014, 3035, 3047, 3059, 3091, 3095, 3114, 3120, 3166, 3179, 3204
Zero-point energy: 468 kJ/mol
Entropy at 298.15 K (vibrations below 60 cm^-1 counted as 60): 460.9 J/(mol K)
Rotational constants (GHz): 4.180, 0.361, 0.338

22
CCCC(=O)/C=C\C[N+](=O)[O-]
C -1.9041 -0.5586 -2.1283
H -3.3234 -0.4861 -0.4614
H 3.0102 -0.0314 3.0537
C 3.1601 0.7334 2.2911
N -3.1198 -0.7450 -2.9910
C -1.4005 -0.1374 0.2918
H 0.5022 1.2537 1.7125
H 0.6720 -0.4431 2.0598
C 2.3761 0.4083 1.0285
H -1.7710 -0.0192 1.3016
H -1.2992 -1.4484 -2.2951
H 2.5531 1.1673 0.2663
C -2.2720 -0.3882 -0.6926
H 4.2272 0.7953 2.0864
H -1.3617 0.2828 -2.5444
O -3.0161 -0.3841 -4.1510
H 2.8456 1.6883 2.7134
C 0.0613 -0.0159 0.0810
O 0.5591 -0.1791 -1.0187
C 0.8867 0.3150 1.2990
O -4.1060 -1.2742 -2.5029
H 2.7200 -0.5333 0.6003